Calculated isomers of C7H6F3NO (gas phase, 298.15 K, from a machine-learned potential, ±0.2 kcal/mol)

isomer                   ΔH relative to the lowest isomer listed (kcal/mol)
CC#C/C=N\C(=O)CC(F)(F)F  0.0
CC#C/C=N/C(=O)CC(F)(F)F  0.0